Bond strengths, computed (gas phase, 298.15 K, machine-learned potential, ±0.02 eV):

**NCCCc1ccco1**

bond: radicals formed; bond dissociation enthalpy (eV)
C-N: amino radical, [NH2] + [CH2]CCc1ccco1; 3.715
C-C: [CH2]N + [CH2]Cc1ccco1; 3.607
C-C: [CH2]CN + [CH2]c1ccco1; 3.246
C-C: [CH2]CCN + [c]1ccco1; 4.879
N-H: [NH]CCCc1ccco1 + hydrogen atom, [H]; 4.289
C-H: N[CH]CCc1ccco1 + hydrogen atom, [H]; 3.999
C-H: NC[CH]Cc1ccco1 + hydrogen atom, [H]; 4.329
C-H: NCC[CH]c1ccco1 + hydrogen atom, [H]; 3.693
C-H: NCCCc1[c]cco1 + hydrogen atom, [H]; 5.191
C-H: NCCCc1c[c]co1 + hydrogen atom, [H]; 5.172
C-H: NCCCc1cc[c]o1 + hydrogen atom, [H]; 5.169

**C#CC(C)CO**

C-C: [C]#C + C[CH]CO; 5.420
C-C: C#C[CH]CO + methyl radical, [CH3]; 3.474
C-C: C#C[CH]C + [CH2]O; 3.292
C-O: C#CC([CH2])C + hydroxyl radical, [OH]; 4.187
C-H: [C]#CC(C)CO + hydrogen atom, [H]; 5.764
C-H: C#C[C](C)CO + hydrogen atom, [H]; 3.837
C-H: C#CC([CH2])CO + hydrogen atom, [H]; 4.449
C-H: C#CC(C)[CH]O + hydrogen atom, [H]; 4.158
O-H: C#CC(C)C[O] + hydrogen atom, [H]; 4.584

**C#CCC(C)CO**

C-C: [C]#C + [CH2]C(C)CO; 5.458
C-C: C#C[CH2] + C[CH]CO; 3.399
C-C: C#CC[CH]CO + methyl radical, [CH3]; 3.924
C-C: C#CC[CH]C + [CH2]O; 3.761
C-O: C#CCC([CH2])C + hydroxyl radical, [OH]; 4.112
C-H: [C]#CCC(C)CO + hydrogen atom, [H]; 5.759
C-H: C#C[CH]C(C)CO + hydrogen atom, [H]; 3.847
C-H: C#CC[C](C)CO + hydrogen atom, [H]; 4.276
C-H: C#CCC([CH2])CO + hydrogen atom, [H]; 4.428
C-H: C#CCC(C)[CH]O + hydrogen atom, [H]; 4.125
O-H: C#CCC(C)C[O] + hydrogen atom, [H]; 4.544

**C#CCC(CO)CO**

C-C: [C]#C + [CH2]C(CO)CO; 5.462
C-C: C#C[CH2] + OC[CH]CO; 3.466
C-C: C#CC[CH]CO + [CH2]O; 3.842
C-O: C#CCC([CH2])CO + hydroxyl radical, [OH]; 4.164
C-H: [C]#CCC(CO)CO + hydrogen atom, [H]; 5.772
C-H: C#C[CH]C(CO)CO + hydrogen atom, [H]; 3.860
C-H: C#CC[C](CO)CO + hydrogen atom, [H]; 4.291
C-H: C#CCC([CH]O)CO + hydrogen atom, [H]; 4.085
O-H: C#CCC(C[O])CO + hydrogen atom, [H]; 4.596